Enthalpies of isomers, computed (gas phase, 298.15 K)

C13H21N7OS (±4 kJ/mol)

isomer: relative enthalpy (kJ/mol)
Nc1cnc([C@@H](N)C(=O)N[C@@H]2CC[C@H]3SCCC[C@@H]3N2)nn1: 0.0
CN[C@@H](Sc1ccnnn1)c1[nH]c(OC(C)(C)CN)nc1C: 190.2

C13H16F2N2O2 (±3 kJ/mol)

CC(=O)NC(F)(F)[C@@H]1CCc2cc(CN)c(O)cc21: 0.0
CC(C)C(F)(F)c1nccc(C(=O)OC2CCC2)n1: 158.1

C7H10O (±0.8 kJ/mol)

C(=C\[C@@H]1CO1)/C1CC1: 0.0
C(=C/[C@@H]1CO1)/C1CC1: 6.2

C11H16O2 (±1 kJ/mol)

C=C[C@@H](C[C@H](C=C)C1CC1)C(=O)O: 0.0
C=C[C@H](C[C@H](C=C)C(=O)O)C1CC1: 4.7

C14H17NO (±1.1 kJ/mol)

C#CCC/N=C(\CCc1ccccc1)OC: 0.0
C#CCC/N=C(/CCc1ccccc1)OC: 27.0

C16H12N4O3 (±4 kJ/mol)

Cc1cc(C(=O)Nc2cccc3cncnc23)cc(C(=O)O)n1: 0.0
O=C(Nc1cc[nH]n1)c1cccc(OC(=O)c2ccccn2)c1: 151.1
O=C(Nc1noc(NC(=O)c2ccccc2)n1)c1ccccc1: 176.9
N#Cc1ccc(/C=C\OC(=O)Nc2ccccc2/C=N/O)cn1: 297.4
COC(=O)c1cc(C#N)cc(/C=C/c2cnnc(/C=N/O)c2)c1: 430.3

C12H23NO (±3 kJ/mol)

CC(=O)N[C@@H]1CCCC[C@@H]1C(C)(C)C: 0.0
CC[C@@H]1CC[C@@H](C(C)=O)[C@H](N(C)C)C1: 102.2
CC(C)[C@@H]1C[C@H](C=O)CC[C@H]1N(C)C: 134.0
C=C[C@@H](OC/C=C/N(C)C)C(C)(C)C: 260.0
C=C[C@@H](OC/C=C/C(C)(C)C)N(C)C: 267.7

C7H10F2O (±0.8 kJ/mol)

FC(F)[C@@H]1CC[C@H]1[C@@H]1CO1: 0.0
FC(F)[C@@H]1CC[C@H]1[C@H]1CO1: 0.3
FC(F)[C@@H]1CC[C@@H]1[C@@H]1CO1: 4.6
FC(F)[C@@H]1CC[C@@H]1[C@H]1CO1: 9.3